Geometry and vibrations (calculated, gas phase, Å, at the energy minimum)

NC(N)=O (urea), CH4N2O:

8
CH4N2O
N -0.968 -0.295 0.614
H 0.378 -0.784 -1.418
H 1.676 0.246 -1.078
O 0.924 0.851 1.169
H -1.364 0.041 1.473
C 0.272 0.250 0.344
N 0.699 0.048 -0.954
H -1.617 -0.357 -0.151

Frequencies (harmonic, cm-1): 374, 446, 475, 544, 575, 583, 786, 958, 1062, 1190, 1425, 1637, 1642, 1805, 3588, 3592, 3707, 3708
Zero-point energy: 40.2 kcal/mol
Entropy at 298.15 K (vibrations below 60 cm^-1 counted as 60): 272.7 J/(mol K)
Rotational constants (GHz): 11.250, 10.457, 5.469

NCNC(=O)NC(=O)O, C3H7N3O3:

16
C3H7N3O3
H -2.660 0.465 -0.597
N -2.102 -1.423 -1.249
N -0.658 0.269 -0.199
C -1.805 -0.028 -1.051
H -1.322 -1.870 -1.712
C 1.562 0.727 1.527
O 2.794 0.815 2.060
H 2.675 1.173 2.946
O 0.557 1.050 2.118
C 0.575 -0.034 -0.632
N 1.635 0.230 0.262
H -1.625 0.417 -2.026
H 2.542 -0.008 -0.102
H -0.758 0.620 0.741
H -2.250 -1.891 -0.366
O 0.838 -0.512 -1.719

Frequencies (harmonic, cm-1): 54, 83, 118, 150, 184, 271, 364, 385, 444, 513, 529, 587, 618, 656, 750, 779, 793, 847, 891, 976, 1061, 1122, 1142, 1186, 1262, 1301, 1338, 1407, 1417, 1494, 1540, 1583, 1671, 1778, 1809, 3088, 3143, 3514, 3574, 3603, 3640, 3809
Zero-point energy: 79.3 kcal/mol
Entropy at 298.15 K (vibrations below 60 cm^-1 counted as 60): 396.2 J/(mol K)
Rotational constants (GHz): 3.709, 0.905, 0.769

NCNC(=O)NC1CCC1, C6H13N3O:

23
C6H13N3O
H 0.435 -0.640 -0.340
C -0.464 -2.915 -0.195
H 1.717 3.520 -0.500
C 0.256 1.965 -1.260
H 1.468 -3.090 0.433
H -0.738 -3.959 -0.029
N -0.382 -0.145 -0.006
C -1.134 -0.801 0.924
H 1.103 1.378 -1.619
N -0.937 -2.177 0.950
H 0.214 2.461 1.812
C -0.378 1.290 -0.034
C 0.736 3.090 -0.316
C 0.591 2.098 0.860
H -1.397 1.634 0.124
H 1.302 -3.184 -1.192
H -1.628 -2.629 1.522
H -0.389 2.216 -2.099
O -1.920 -0.257 1.679
H 1.515 1.541 1.018
H 0.001 3.891 -0.253
N 0.972 -2.708 -0.363
H -0.945 -2.579 -1.117

Frequencies (harmonic, cm-1): 31, 68, 96, 118, 169, 216, 245, 298, 348, 403, 457, 514, 570, 627, 675, 703, 785, 790, 816, 874, 919, 930, 941, 957, 997, 1025, 1066, 1071, 1145, 1168, 1198, 1219, 1246, 1251, 1252, 1259, 1274, 1296, 1306, 1350, 1403, 1447, 1475, 1482, 1492, 1519, 1527, 1584, 1643, 1766, 3018, 3052, 3058, 3061, 3075, 3104, 3122, 3130, 3142, 3502, 3525, 3595, 3642
Zero-point energy: 127.3 kcal/mol
Entropy at 298.15 K (vibrations below 60 cm^-1 counted as 60): 422.7 J/(mol K)
Rotational constants (GHz): 2.324, 0.760, 0.632

NCNC(=O)NCF, C3H8FN3O:

16
C3H8FN3O
H -1.684 1.778 -1.830
C 1.329 -0.483 1.026
H 2.071 1.367 1.482
C -0.822 -0.877 -0.148
N -0.701 0.380 -0.685
O -1.624 -1.705 -0.529
H -0.110 1.040 -0.200
C -1.383 0.735 -1.863
F -0.559 0.600 -2.980
H 1.910 -1.091 1.722
H 0.762 0.942 2.370
H 1.852 -0.472 0.067
H -2.229 0.070 -2.001
H -0.017 -2.075 1.207
N 1.173 0.905 1.446
N 0.032 -1.114 0.917

Frequencies (harmonic, cm-1): 60, 84, 116, 171, 229, 306, 315, 392, 515, 552, 611, 674, 703, 793, 866, 890, 1002, 1010, 1061, 1137, 1171, 1219, 1249, 1300, 1325, 1356, 1436, 1451, 1478, 1510, 1532, 1597, 1645, 1786, 3023, 3065, 3098, 3174, 3505, 3540, 3598, 3637
Zero-point energy: 83.2 kcal/mol
Entropy at 298.15 K (vibrations below 60 cm^-1 counted as 60): 384.2 J/(mol K)
Rotational constants (GHz): 2.980, 1.328, 1.026

NCNC(=O)NO, C2H7N3O2:

14
C2H7N3O2
N -0.201 2.055 0.446
N -0.222 -0.112 -0.425
H 0.506 2.777 0.493
C 0.424 0.799 0.329
H -1.904 2.571 -0.172
O -1.084 2.354 -0.623
C 0.349 -1.446 -0.579
H -0.661 -2.380 0.916
H 0.829 -1.857 1.331
H -0.188 -1.922 -1.396
H 1.394 -1.344 -0.861
H -0.982 0.206 -0.999
O 1.448 0.583 0.951
N 0.291 -2.285 0.589

Frequencies (harmonic, cm-1): 67, 108, 187, 220, 284, 348, 382, 468, 511, 552, 625, 736, 809, 862, 906, 980, 1071, 1101, 1147, 1256, 1315, 1396, 1406, 1416, 1432, 1495, 1564, 1672, 1768, 3080, 3135, 3512, 3556, 3599, 3660, 3820
Zero-point energy: 72.1 kcal/mol
Entropy at 298.15 K (vibrations below 60 cm^-1 counted as 60): 362.2 J/(mol K)
Rotational constants (GHz): 5.428, 1.647, 1.364

NCNC(=O)Nc1ccc([N+](=O)[O-])cc1, C8H10N4O3:

25
C8H10N4O3
C -0.401 -1.315 1.212
C 2.919 1.141 -1.849
N 1.789 1.617 -2.640
H 3.885 1.271 -2.339
O 2.060 -1.872 -0.144
H 1.797 1.183 -3.554
H 0.668 0.741 -1.202
H 1.844 2.619 -2.768
C -1.530 -1.469 2.003
H 3.623 -0.819 -1.610
N 0.759 -0.009 -0.524
O -3.793 -1.703 3.483
N -3.765 -0.745 2.723
H -1.602 -2.281 2.710
N 2.779 -0.275 -1.591
H -1.356 1.459 -0.502
C 1.868 -0.803 -0.689
C -2.580 -0.573 1.886
C -0.336 -0.255 0.302
C -2.535 0.486 0.991
C -1.410 0.639 0.203
H 0.420 -2.007 1.284
H 2.928 1.721 -0.922
H -3.368 1.167 0.923
O -4.663 0.080 2.614

Frequencies (harmonic, cm-1): 33, 44, 63, 96, 112, 130, 173, 212, 248, 308, 316, 331, 378, 422, 430, 507, 526, 533, 580, 630, 655, 698, 718, 757, 767, 779, 838, 857, 878, 881, 892, 957, 978, 1003, 1028, 1031, 1070, 1130, 1137, 1160, 1199, 1249, 1283, 1303, 1330, 1351, 1361, 1384, 1442, 1453, 1478, 1531, 1541, 1574, 1616, 1646, 1650, 1665, 1782, 3022, 3067, 3181, 3230, 3235, 3260, 3455, 3505, 3598, 3640
Zero-point energy: 122.0 kcal/mol
Entropy at 298.15 K (vibrations below 60 cm^-1 counted as 60): 487.5 J/(mol K)
Rotational constants (GHz): 1.739, 0.252, 0.222